## Proton affinities (calculated, isolated molecules, 298.15 K, ±1.9 kJ/mol)

### SC=CBr

ion formed: atom | proton affinity (kJ/mol)
[SH2+]C=CBr: S | 751.5

### Nc1cscc1[N+](=O)[O-]

[NH3+]c1cscc1[N+](=O)[O-]: N | 857.5

### COOC(=O)CC(=O)O

COOC(=[OH+])CC(=O)O: O | 844.2
COOC(=O)CC(O)=[OH+]: O | 838.9

### CC(=O)SCN(C)C

CC(=O)SC[NH+](C)C: N | 955.0

### CSCC=NCC(C)C

CSCC=[NH+]CC(C)C: N | 956.8
C[SH+]CC=NCC(C)C: S | 842.4

### NCc1cc(=O)cco1

[NH3+]Cc1cc(=O)cco1: N | 875.8

### OCc1csc(O)n1

OCc1csc(O)[nH+]1: N | 911.7
OCc1csc([OH2+])n1: O | 687.0

### Fc1nnsc1Cl

Fc1[nH+]nsc1Cl: N | 813.8
Fc1n[nH+]sc1Cl: N | 802.2

### CC(=O)OOC(C)=O

CC(=O)OOC(C)=[OH+]: O | 792.1